## Computed isomers (gas phase, 298.15 K)

### C3H7ClN2O2 (±1.5 kJ/mol)

isomer: ΔH relative to the lowest isomer listed (kJ/mol)
NC(N)C(=O)OCCl: 67
NCOC(=O)NCCl: 10
N[C@H](O)C(=O)NCCl: 20
CN(C)N(Cl)C(=O)O: 219
CONC(=O)NCCl: 192
COCNC(=O)NCl: 163
N[C@H](Cl)C(=O)NCO: 29
NCN(CCl)C(=O)O: 0
NCOC(=O)[C@H](N)Cl: 41
NC[C@H](NCl)C(=O)O: 125
NCNC(=O)OCCl: 25

### C20H25BO2 (±1.4 kJ/mol)

OB(O)c1c(C[C@H]2CC[C@H]3CCC[C@H]3C2)ccc2ccccc12: 7
OB(O)c1c(C[C@H]2CC[C@@H]3CCC[C@@H]3C2)ccc2ccccc12: 3
OB(O)c1c(C[C@H]2CC[C@@H]3CCC[C@H]3C2)ccc2ccccc12: 0
OB(O)c1c(C[C@H]2CC[C@H]3CCC[C@@H]3C2)ccc2ccccc12: 6

### C4H10OS (±1.2 kJ/mol)

CC[C@H](O)SC: 0
CCCSCO: 13

### C5H15N3O2S (±2 kJ/mol)

CN(C)CNS(=O)(=O)CCN: 0
CN(C)CS(=O)(=O)NCCN: 9

### C8H16S2Si (±0.9 kJ/mol)

C=C[C@H](S/C=C\S)[Si](C)(C)C: 0
C=C[C@H](S/C=C/S)[Si](C)(C)C: 8

### C6H7NO2 (±0.8 kJ/mol)

N#C[C@H]1CC[C@@H]1C(=O)O: 0
N#C[C@H]1CC[C@H]1C(=O)O: 6